**Proton affinities (calculated, gas phase, 298.15 K, from a machine-learned potential, ±0.5 kcal/mol)**

CCC(=O)SCc1ccccc1:

ion formed,atom,proton affinity (kcal/mol)
CCC(=[OH+])SCc1ccccc1,O,206.8
CCC(=O)[SH+]Cc1ccccc1,S,194.5

CCCC(=O)SC:

ion formed,atom,proton affinity (kcal/mol)
CCCC(=[OH+])SC,O,202.1
CCCC(=O)[SH+]C,S,190.4

CCCC(=O)SC[N+](=O)[O-]:

ion formed,atom,proton affinity (kcal/mol)
CCCC(=[OH+])SC[N+](=O)[O-],O,190.9

CCCSC(=O)CC(=O)O:

ion formed,atom,proton affinity (kcal/mol)
CCCSC(=[OH+])CC(=O)O,O,208.4
CCC[SH+]C(=O)CC(=O)O,S,192.9

CCCSC(=O)CS:

ion formed,atom,proton affinity (kcal/mol)
CCCSC(=[OH+])CS,O,203.9
CCC[SH+]C(=O)CS,S,190.9

CCSC(=O)CCc1ccccc1:

ion formed,atom,proton affinity (kcal/mol)
CCSC(=[OH+])CCc1ccccc1,O,209.0
CC[SH+]C(=O)CCc1ccccc1,S,198.4

COC(=O)CC(=O)SCCC(=O)O:

ion formed,atom,proton affinity (kcal/mol)
COC(=O)CC(=O)SCCC(O)=[OH+],O,211.9
COC(=O)CC(=[OH+])SCCC(=O)O,O,209.0
COC(=[OH+])CC(=O)SCCC(=O)O,O,208.8
COC(=O)CC(=O)[SH+]CCC(=O)O,S,194.5